## Calculated conformers (gas phase, atoms numbered as in the SMILES, hydrogens last, from a machine-learned potential, ±0.4 kJ/mol)

### C=Cc1cccc(CCC(C)C)c1

conformer: shape | ΔE (kJ/mol)
1: C1-C2-C3-C4 179°; C6-C7-C8-C9 69°; C7-C8-C9-C10 59°; C8-C9-C10-C11 62° | 0.00
2: C1-C2-C3-C4 7°; C6-C7-C8-C9 109°; C7-C8-C9-C10 -59°; C8-C9-C10-C11 175° | 0.38
3: C1-C2-C3-C4 3°; C6-C7-C8-C9 73°; C7-C8-C9-C10 60°; C8-C9-C10-C11 63° | 0.38
4: C1-C2-C3-C4 174°; C6-C7-C8-C9 91°; C7-C8-C9-C10 -176°; C8-C9-C10-C11 176° | 1.46
5: C1-C2-C3-C4 10°; C6-C7-C8-C9 -96°; C7-C8-C9-C10 175°; C8-C9-C10-C11 61° | 1.59

### c1ccc(CCOc2cccc(C3CC3)c2)cc1

1: C3-C4-C5-C6 -90°; C4-C5-C6-O7 -180°; C5-C6-O7-C8 -180°; C6-O7-C8-C9 0°; C11-C12-C13-C14 -35° | 0.00
2: C3-C4-C5-C6 95°; C4-C5-C6-O7 68°; C5-C6-O7-C8 -177°; C6-O7-C8-C9 178°; C11-C12-C13-C14 38° | 2.13
3: C3-C4-C5-C6 87°; C4-C5-C6-O7 179°; C5-C6-O7-C8 -179°; C6-O7-C8-C9 178°; C11-C12-C13-C14 51° | 4.11
4: C3-C4-C5-C6 91°; C4-C5-C6-O7 67°; C5-C6-O7-C8 -176°; C6-O7-C8-C9 178°; C11-C12-C13-C14 -110° | 5.44
5: C3-C4-C5-C6 98°; C4-C5-C6-O7 69°; C5-C6-O7-C8 -179°; C6-O7-C8-C9 2°; C11-C12-C13-C14 57° | 5.89

### Sc1cccc(NCBr)c1

1: H11-S1-C2-C3 -173°; C5-C6-N7-C8 173°; C6-N7-C8-Br9 -69° | 0.00
2: H11-S1-C2-C3 6°; C5-C6-N7-C8 -174°; C6-N7-C8-Br9 70° | 0.31
3: H11-S1-C2-C3 -8°; C5-C6-N7-C8 -7°; C6-N7-C8-Br9 -71° | 0.47

### O=C(CC1CC1)c1nc(OC(=O)c2nccc3ccccc23)co1

1: O1-C2-C3-C4 106°; C2-C3-C4-C5 -72°; O1-C2-C7-N8 177°; N8-C9-O10-C11 -177°; C9-O10-C11-O12 1° | 0.00
2: O1-C2-C3-C4 -103°; C2-C3-C4-C5 142°; O1-C2-C7-N8 -175°; N8-C9-O10-C11 179°; C9-O10-C11-O12 -1° | 0.15
3: O1-C2-C3-C4 10°; C2-C3-C4-C5 87°; O1-C2-C7-N8 -177°; N8-C9-O10-C11 178°; C9-O10-C11-O12 -2° | 0.84
4: O1-C2-C3-C4 -10°; C2-C3-C4-C5 -158°; O1-C2-C7-N8 180°; N8-C9-O10-C11 -179°; C9-O10-C11-O12 -2° | 0.90

### c1cncc(OCc2cccc3c2SC[C@@H]2CSCC[C@@H]32)c1

1: C4-C5-O6-C7 178°; C5-O6-C7-C8 75°; O6-C7-C8-C9 16°; C15 on C16 equatorial; C12 on C21 equatorial | 0.00
2: C4-C5-O6-C7 8°; C5-O6-C7-C8 171°; O6-C7-C8-C9 118°; C15 on C16 equatorial; C12 on C21 equatorial | 1.27
3: C4-C5-O6-C7 -10°; C5-O6-C7-C8 -66°; O6-C7-C8-C9 130°; C15 on C16 equatorial; C12 on C21 equatorial | 2.61
4: C4-C5-O6-C7 -4°; C5-O6-C7-C8 -174°; O6-C7-C8-C9 -95°; C15 on C16 equatorial; C12 on C21 equatorial | 7.03
5: C4-C5-O6-C7 88°; C5-O6-C7-C8 -174°; O6-C7-C8-C9 3°; C15 on C16 equatorial; C12 on C21 equatorial | 13.22

### Cc1nsc(OC(=O)[C@@]2(N)C[C@@H]3CCC[C@@](C)(NN)[C@]32O)n1

1: S4-C5-O6-C7 1°; C5-O6-C7-O8 -2°; O6-C7-C9-N10 49°; C7-C9-N10-H26 84°; C15-C16-N18-N19 -51°; C11 on C12 equatorial; C17 on C16 equatorial; N18 on C16 axial; O21 on C20 axial; C9 on C20 equatorial; hydrogen bond O21-H···N10 1.94 Å | 0.00
2: S4-C5-O6-C7 -7°; C5-O6-C7-O8 15°; O6-C7-C9-N10 -161°; C7-C9-N10-H26 -34°; C15-C16-N18-N19 -160°; hydrogen bond O21-H···N10 1.93 Å | 5.20
3: S4-C5-O6-C7 9°; C5-O6-C7-O8 -11°; O6-C7-C9-N10 23°; C7-C9-N10-H26 -45°; C15-C16-N18-N19 -161°; hydrogen bond O21-H···N10 1.97 Å | 12.68
4: S4-C5-O6-C7 -87°; C5-O6-C7-O8 6°; O6-C7-C9-N10 -136°; C7-C9-N10-H26 -30°; C15-C16-N18-N19 -52°; C11 on C12 equatorial; C17 on C16 equatorial; N18 on C16 axial; O21 on C20 axial; C9 on C20 equatorial; hydrogen bond O21-H···N10 1.92 Å | 18.18
5: S4-C5-O6-C7 -126°; C5-O6-C7-O8 11°; O6-C7-C9-N10 -141°; C7-C9-N10-H26 -168°; C15-C16-N18-N19 -59°; C11 on C12 equatorial; C17 on C16 equatorial; N18 on C16 axial; O21 on C20 axial; C9 on C20 equatorial | 24.87